## Calculated tautomeric equilibria (isolated molecules, 298.15 K, machine-learned potential, ±0.6 kcal/mol)

tautomer A,tautomer B,ΔH (A to B) (kcal/mol),ΔG (A to B) (kcal/mol)
O=C(O)c1ccc(Cc2ccccc2)[nH]1,O=C(O)C1C=CC(Cc2ccccc2)=N1,19.2,19.2
O=C(O)c1ccc(Cc2ccccc2)[nH]1,O=C(O)C1C=CC(=Cc2ccccc2)N1,22.0,22.3
O=C(O)c1ccc(Cc2ccccc2)[nH]1,OC(O)=C1C=CC(Cc2ccccc2)=N1,25.2,25.3
O=C(O)c1ccc(Cc2ccccc2)[nH]1,OC(O)=c1ccc(=Cc2ccccc2)[nH]1,40.7,40.4
CC(=O)NC1CCN(S(C)(=O)=O)CC1,CC(O)=NC1CCN(S(C)(=O)=O)CC1,12.9,13.3
CC(=O)NC1CCN(S(C)(=O)=O)CC1,C=C(O)NC1CCN(S(C)(=O)=O)CC1,26.4,27.3
CSCC(=O)CN[N+](=O)[O-],CSCC(O)=CN[N+](=O)[O-],7.1,6.9
CSCC(=O)CN[N+](=O)[O-],CSC=C(O)CN[N+](=O)[O-],7.9,7.6
CC(C)(C)C=CC(C#N)C=O,CC(C)(C)C=CC(C#N)=CO,-3.0,-2.5
NCC(=O)C1CCCC1,NCC(O)=C1CCCC1,7.9,8.6
NCC(=O)C1CCCC1,N=CC(O)C1CCCC1,7.6,8.2
NCC(=O)C1CCCC1,NC=C(O)C1CCCC1,6.7,7.2